Geometry (computed, gas phase, Å, at the energy minimum)

39
C13H25N
H -1.06 2.29 -0.62
C 0.53 0.37 3.38
H -0.68 1.96 2.62
H 1.63 -1.38 3.93
C -2.19 1.75 -2.34
H 2.39 -0.76 1.59
H 0.44 -0.54 -2.62
H -0.48 -1.50 1.05
H -2.42 2.79 -2.58
H -3.05 1.33 -1.82
H 0.81 -3.29 -0.05
C 0.51 -1.27 0.64
C 0.76 -2.28 -0.47
H -2.08 1.22 -3.29
H -1.19 0.39 2.05
C 0.46 0.14 0.04
H -0.14 -2.91 -2.34
N 0.42 1.23 1.02
H -0.00 0.45 4.32
C -0.34 -2.21 -1.53
H 1.44 0.98 3.48
H 0.04 -1.72 3.28
C 0.92 -1.09 3.15
H -1.62 -0.04 -0.43
H 1.73 -2.08 -0.94
H -1.30 -0.76 -2.79
C -0.92 1.66 -1.50
H 1.18 2.22 -1.67
H -1.29 -2.51 -1.07
C -0.48 -0.79 -2.08
H 0.07 3.25 -2.58
C 0.27 2.22 -2.28
C -0.31 1.00 2.27
H 1.90 -2.42 1.80
C -0.70 0.24 -0.97
H 1.39 0.28 -0.51
C 1.52 -1.40 1.78
H 1.36 1.53 1.24
H 0.46 1.64 -3.18

Structure: CC(C)[C@H]1CCC[C@H]2CCCCN[C@@H]21

39
C13H25N
C 3.34 -1.02 0.70
C 0.35 2.03 -1.10
H 0.03 -0.05 -1.52
H 1.92 -3.18 0.08
H -2.76 0.57 1.27
H -2.40 1.66 -0.87
H 2.24 2.94 -0.62
H -0.92 -1.23 1.73
C -3.44 -0.74 -0.30
H 1.05 -0.18 2.07
H -3.09 -1.07 1.79
H 3.43 -1.08 1.79
C -0.38 0.31 0.55
C 1.08 0.09 1.00
C 1.77 1.96 -0.56
H 2.36 1.28 -1.18
H -3.38 -0.31 -2.39
H 0.28 -2.53 0.18
C -1.86 0.91 -1.47
H 0.36 2.31 -2.15
H -3.71 -1.80 -0.35
H -4.37 -0.17 -0.25
C 1.29 -2.42 0.55
C -2.65 -0.48 0.98
H -1.76 1.35 -2.47
C -2.67 -0.38 -1.57
H 3.84 -1.89 0.28
H -1.98 -1.19 -1.82
H -0.19 2.83 -0.57
H -0.74 1.18 1.13
C 1.86 -1.03 0.29
H 1.28 -2.63 1.63
C -0.44 0.73 -0.92
H 3.86 -0.13 0.36
N -1.24 -0.83 0.86
H 2.79 1.41 1.28
H 1.23 2.18 1.51
H 1.82 -0.85 -0.79
C 1.77 1.46 0.88

Structure: CC(C)[C@H]1CCC[C@@H]2CCCCN[C@H]21